Tautomers (calculated, isolated molecules, 298.15 K, ±0.03 eV)

tautomer A: tautomer B | ΔH (A to B) (eV) | ΔG (A to B) (eV) | B at equilibrium (%)
OCC1CC=C(O)C(c2ccccc2)C1: O=C1CCC(CO)CC1c1ccccc1 | -0.364 | -0.365 | >99
OCC1CCC(O)=C(c2ccccc2)C1: O=C1CCC(CO)CC1c1ccccc1 | -0.241 | -0.245 | >99
OC1=CCC(Cc2ccccc2)CC1: O=C1CCC(Cc2ccccc2)CC1 | -0.408 | -0.411 | >99
OC1=C(Br)CC(Cc2ccccc2)CC1: O=C1CCC(Cc2ccccc2)CC1Br | -0.261 | -0.263 | >99
OC1=CCC(Cc2ccccc2)CC1Br: O=C1CCC(Cc2ccccc2)CC1Br | -0.353 | -0.349 | >99
OC1=C(C(F)(F)F)CC(Cc2ccccc2)CC1: O=C1CCC(Cc2ccccc2)CC1C(F)(F)F | -0.280 | -0.284 | >99
OC1=CCC(Cc2ccccc2)CC1C(F)(F)F: O=C1CCC(Cc2ccccc2)CC1C(F)(F)F | -0.386 | -0.396 | >99
OC1=C(F)CC(Cc2ccccc2)CC1: O=C1CCC(Cc2ccccc2)CC1F | -0.297 | -0.297 | >99
OC1=CCC(Cc2ccccc2)CC1F: O=C1CCC(Cc2ccccc2)CC1F | -0.317 | -0.321 | >99
OC1=C(O)CC(Cc2ccccc2)CC1: O=C1CCC(Cc2ccccc2)CC1O | -0.394 | -0.377 | >99
O=C1CC(Cc2ccccc2)CCC1O: O=C1CCC(Cc2ccccc2)CC1O | -0.010 | -0.020 | 69
OC1=CCC(Cc2ccccc2)CC1O: O=C1CCC(Cc2ccccc2)CC1O | -0.502 | -0.501 | >99
OC1=CC(Cc2ccccc2)CCC1O: O=C1CCC(Cc2ccccc2)CC1O | -0.516 | -0.539 | >99
OC1=CCC(Cc2ccccc2)CC1S: O=C1CCC(Cc2ccccc2)CC1S | -0.362 | -0.378 | >99
OC1CCC(Cc2ccccc2)C=C1S: O=C1CCC(Cc2ccccc2)CC1S | -0.522 | -0.549 | >99
OC1=C(S)CC(Cc2ccccc2)CC1: O=C1CCC(Cc2ccccc2)CC1S | -0.180 | -0.189 | >99
OC1CCC(Cc2ccccc2)CC1=S: O=C1CCC(Cc2ccccc2)CC1S | -0.330 | -0.356 | >99
O=C1CCC(Cc2ccccc2)CC1=[N+]([O-])O: O=C1CCC(Cc2ccccc2)CC1[N+](=O)[O-] | -0.050 | -0.082 | 96
O=[N+]([O-])C1CC(Cc2ccccc2)CC=C1O: O=C1CCC(Cc2ccccc2)CC1[N+](=O)[O-] | -0.264 | -0.275 | >99
O=[N+]([O-])C1=C(O)CCC(Cc2ccccc2)C1: O=C1CCC(Cc2ccccc2)CC1[N+](=O)[O-] | 0.095 | 0.066 | 7
[O-][N+](O)=C1CC(Cc2ccccc2)CC=C1O: O=C1CCC(Cc2ccccc2)CC1[N+](=O)[O-] | -0.497 | -0.522 | >99